Reaction energies (computed, gas phase, 298.15 K, ±3 kJ/mol)

reaction: ΔH (kJ/mol); Gibbs energy of reaction (kJ/mol)
- CN(C)c1ncc(C(N)=O)cn1 + methane (C) → Cc1cnc(N(C)C)nc1 + formamide (NC=O): 38; 27
- CN(C)c1ncc(C(N)=O)cn1 + water (O) → CN(C)c1ncc(C(=O)O)cn1 + ammonia (N): -3; -2
- CN(C)c1ncc(C=O)cn1 + hydrogen peroxide (OO) → CN(C)c1ncc(C(=O)O)cn1 + water (O): -366; -360
- CN(C)c1ncc(C=O)cn1 + methylamine (CN) → CN=Cc1cnc(N(C)C)nc1 + water (O): -19; -14
- CN(C)c1ncc(CO)cn1 + methane (C) → methanol (CO) + Cc1cnc(N(C)C)nc1: 20; 12
- CN(C)c1ncc(CO)cn1 + chlorine (ClCl) → CN(C)c1ncc(CO)c(Cl)n1 + hydrogen chloride (Cl): -136; -133